Electron affinities of radicals (calculated, gas phase, 298.15 K, from a machine-learned potential, ±3 kJ/mol)

radical	anion	electron affinity (kJ/mol)
O=C([N]C1CCCCC1C=NO)c1ccnnn1	O=C([N-]C1CCCCC1C=NO)c1ccnnn1	347.0
[O]N=CC1CCCCC1NC(=O)c1ccnnn1	O=C(NC1CCCCC1C=N[O-])c1ccnnn1	205.0
O=C([N]C1CCCCCC1)c1cccc2nnccc12	O=C([N-]C1CCCCCC1)c1cccc2nnccc12	322.7
O=C([N]C1CCCCCS1)n1cnc2ccccc21	O=C([N-]C1CCCCCS1)n1cnc2ccccc21	363.0
O=C([N]C1CCCCN1)n1ccnc1	O=C([N-]C1CCCCN1)n1ccnc1	341.3
O=C(NC1CCCC[N]1)n1ccnc1	O=C(NC1CCCC[N-]1)n1ccnc1	162.6
O=C([N]C1CCCCc2c1ccc1c2CCS1)c1ccccc1	O=C([N-]C1CCCCc2c1ccc1c2CCS1)c1ccccc1	308.0